Geometry and vibrations (calculated, isolated molecules, Å, at the energy minimum):

**CCO[C@]1(NN)Cc2nnsc2[C@]1(C)C#Cc1ncnc(O)c1N, C14H17N7O2S**

41
CCO[C@]1(NN)Cc2nnsc2[C@]1(C)C#Cc1ncnc(O)c1N C14H17N7O2S
C -0.9580 -0.0253 3.1725
C 0.3796 -0.1524 2.4865
O 0.3368 -1.3505 1.7130
C 1.3964 -1.6558 0.8311
N 1.1200 -2.9466 0.2593
N -0.2153 -3.1166 -0.2117
C 2.7606 -1.6818 1.5640
C 3.2802 -0.3056 1.3156
N 4.2772 0.4123 1.8906
N 4.3987 1.5921 1.3902
S 3.2589 1.8737 0.1485
C 2.5946 0.3403 0.3266
C 1.5504 -0.5400 -0.3094
C 2.1350 -1.1303 -1.6030
C 0.2877 0.1401 -0.5848
C -0.7744 0.6873 -0.7710
C -2.0291 1.3282 -1.0113
N -2.8994 1.4265 0.0188
C -4.0510 2.0095 -0.2434
N -4.4434 2.5053 -1.4301
C -3.5842 2.4032 -2.4146
O -3.9174 2.8695 -3.6319
C -2.3138 1.8167 -2.2825
N -1.4257 1.7974 -3.3345
H -0.9599 0.8508 3.8196
H -1.1602 -0.9063 3.7791
H -1.7478 0.0901 2.4319
H 1.1959 -0.2074 3.2125
H 0.5523 0.7134 1.8459
H 1.2667 -3.6505 0.9709
H -0.8420 -2.5289 0.3291
H -0.2474 -2.8016 -1.1713
H 2.6228 -1.9154 2.6184
H 3.4060 -2.4413 1.1203
H 2.3861 -0.3186 -2.2852
H 3.0365 -1.6965 -1.3805
H 1.4237 -1.7942 -2.0867
H -4.7574 2.0984 0.5692
H -4.8101 3.2259 -3.5545
H -1.8423 1.8676 -4.2471
H -0.6873 1.1176 -3.2600

Harmonic vibrations (cm^-1): 9, 24, 32, 54, 72, 81, 97, 127, 140, 146, 174, 177, 203, 217, 248, 260, 272, 277, 287, 304, 306, 322, 334, 362, 372, 385, 388, 395, 416, 436, 491, 522, 522, 532, 549, 557, 575, 584, 591, 603, 617, 641, 663, 666, 690, 723, 766, 802, 808, 834, 838, 860, 872, 925, 956, 956, 969, 999, 1037, 1064, 1078, 1096, 1114, 1122, 1146, 1149, 1167, 1186, 1194, 1199, 1215, 1218, 1249, 1271, 1299, 1317, 1321, 1324, 1335, 1356, 1368, 1405, 1406, 1418, 1436, 1470, 1483, 1486, 1495, 1496, 1506, 1510, 1514, 1525, 1530, 1601, 1642, 1664, 1679, 2294, 3019, 3045, 3049, 3059, 3077, 3116, 3127, 3131, 3134, 3150, 3206, 3468, 3526, 3567, 3573, 3684, 3784
Zero-point energy: 200.3 kcal/mol
Entropy at 298.15 K (vibrations below 60 cm^-1 counted as 60): 653.8 J/(mol K)
Rotational constants (GHz): 0.367, 0.134, 0.124

**CCO[C@]1(NO)CC[C@H](NC(=O)c2nn[nH]n2)[C@H](C(=O)O)CN1, C11H19N7O5**

42
CCO[C@]1(NO)CC[C@H](NC(=O)c2nn[nH]n2)[C@H](C(=O)O)CN1 C11H19N7O5
C 2.5680 1.5310 -3.2458
C 1.0841 1.3981 -3.0020
O 0.9114 0.3813 -2.0235
C -0.3953 -0.0953 -1.8212
N -0.8876 -0.6587 -3.0878
O -0.1951 -1.8856 -3.3395
C -1.3813 0.9946 -1.4215
C -1.0594 1.6335 -0.0756
C -1.1357 0.7093 1.1577
N 0.1741 0.3095 1.6274
C 0.4745 0.3021 2.9421
O -0.2391 0.7219 3.8356
C 1.8175 -0.2840 3.2238
N 2.6043 -0.8549 2.2798
N 3.6801 -1.2643 2.8950
N 3.5044 -0.9296 4.1610
N 2.3674 -0.3191 4.4297
C -2.0358 -0.5231 0.9075
C -2.2806 -1.1862 2.2452
O -1.7240 -2.1709 2.6547
O -3.1926 -0.5063 2.9624
C -1.4511 -1.5235 -0.1119
N -0.2338 -1.0453 -0.7525
H 3.0829 1.7816 -2.3205
H 2.9781 0.5959 -3.6222
H 2.7604 2.3163 -3.9755
H 0.5514 1.1345 -3.9174
H 0.6768 2.3447 -2.6338
H -1.8477 -0.9559 -2.9489
H 0.3441 -1.6748 -4.1043
H -1.3883 1.7566 -2.1991
H -2.3890 0.5727 -1.4097
H -1.7619 2.4543 0.0750
H -0.0612 2.0705 -0.1088
H -1.5753 1.2688 1.9812
H 0.7636 -0.1839 0.9696
H 4.1924 -1.1320 4.8665
H -3.0008 -0.1405 0.5711
H -3.1976 -0.8974 3.8451
H -2.2338 -1.7983 -0.8313
H -1.1827 -2.4288 0.4275
H 0.3140 -1.8189 -1.1055

Harmonic vibrations (cm^-1): 17, 30, 38, 49, 53, 65, 72, 77, 96, 126, 136, 167, 196, 205, 221, 226, 240, 259, 271, 287, 307, 334, 363, 371, 403, 408, 431, 441, 502, 508, 541, 567, 591, 615, 629, 641, 665, 707, 721, 743, 749, 777, 800, 817, 829, 834, 876, 883, 905, 912, 934, 961, 1005, 1016, 1032, 1037, 1060, 1066, 1069, 1097, 1108, 1123, 1125, 1148, 1167, 1177, 1191, 1197, 1199, 1226, 1254, 1269, 1273, 1287, 1302, 1306, 1307, 1332, 1342, 1355, 1364, 1381, 1383, 1391, 1403, 1413, 1430, 1435, 1469, 1485, 1488, 1492, 1498, 1510, 1513, 1517, 1522, 1541, 1578, 1752, 1812, 2969, 3010, 3048, 3049, 3050, 3066, 3068, 3097, 3107, 3109, 3117, 3129, 3135, 3497, 3543, 3551, 3656, 3773, 3836
Zero-point energy: 214.2 kcal/mol
Entropy at 298.15 K (vibrations below 60 cm^-1 counted as 60): 655.1 J/(mol K)
Rotational constants (GHz): 0.333, 0.191, 0.147

**CCO[C@]1(NO)CC[C@@H](NC(=O)c2nn[nH]n2)[C@H](C(=O)O)CN1, C11H19N7O5**

42
CCO[C@]1(NO)CC[C@@H](NC(=O)c2nn[nH]n2)[C@H](C(=O)O)CN1 C11H19N7O5
C -2.6077 0.8587 -4.5405
C -2.0371 1.3761 -3.2420
O -2.1858 0.3437 -2.2740
C -1.9032 0.6897 -0.9283
N -2.8608 1.7146 -0.5116
O -4.1494 1.1039 -0.3594
C -0.5043 1.2939 -0.7740
C 0.1719 1.0583 0.5749
C 0.9028 -0.2846 0.6460
N 1.8174 -0.3186 1.7766
C 3.0192 0.2984 1.7177
O 3.4184 0.9343 0.7626
C 3.8399 0.1271 2.9529
N 5.0933 0.6118 3.1079
N 5.4735 0.2545 4.3041
N 4.4582 -0.4178 4.8194
N 3.4136 -0.5300 4.0252
C -0.0177 -1.5012 0.7518
C 0.8148 -2.7585 0.7586
O 0.9588 -3.4924 1.7021
O 1.4060 -2.9812 -0.4326
C -1.0843 -1.5440 -0.3478
N -2.0637 -0.4892 -0.1315
H -2.5076 1.6106 -5.3219
H -2.0821 -0.0407 -4.8553
H -3.6622 0.6162 -4.4230
H -0.9803 1.6291 -3.3669
H -2.5611 2.2741 -2.9091
H -2.6199 1.9772 0.4391
H -4.6452 1.4823 -1.0882
H -0.5856 2.3641 -0.9679
H 0.1278 0.8854 -1.5646
H -0.5399 1.1349 1.3992
H 0.9323 1.8259 0.7168
H 1.5134 -0.3771 -0.2557
H 1.5835 -0.8410 2.6059
H 4.4890 -0.8121 5.7445
H -0.5368 -1.4709 1.7111
H 1.9261 -3.7888 -0.3335
H -0.6218 -1.4908 -1.3363
H -1.5954 -2.5047 -0.2897
H -3.0083 -0.8210 -0.2628

Harmonic vibrations (cm^-1): 19, 27, 33, 37, 40, 58, 65, 90, 97, 122, 138, 156, 180, 191, 216, 234, 237, 263, 277, 284, 299, 320, 331, 362, 387, 406, 413, 465, 480, 493, 503, 520, 561, 605, 605, 625, 646, 661, 692, 737, 754, 756, 776, 814, 826, 827, 855, 882, 898, 935, 952, 960, 1000, 1032, 1040, 1054, 1073, 1082, 1088, 1112, 1118, 1127, 1135, 1147, 1162, 1170, 1190, 1200, 1203, 1223, 1235, 1258, 1271, 1290, 1306, 1312, 1322, 1349, 1360, 1364, 1367, 1380, 1385, 1398, 1403, 1406, 1417, 1430, 1471, 1479, 1481, 1492, 1495, 1507, 1510, 1513, 1519, 1541, 1577, 1761, 1810, 3017, 3040, 3044, 3048, 3049, 3054, 3067, 3074, 3094, 3097, 3103, 3128, 3133, 3492, 3571, 3604, 3653, 3767, 3839
Zero-point energy: 213.8 kcal/mol
Entropy at 298.15 K (vibrations below 60 cm^-1 counted as 60): 662.4 J/(mol K)
Rotational constants (GHz): 0.497, 0.118, 0.110

**CCO[C@]1(NO)CC[C@@H](NC(=O)c2nn[nH]n2)[C@@H](C(=O)O)CN1, C11H19N7O5**

42
CCO[C@]1(NO)CC[C@@H](NC(=O)c2nn[nH]n2)[C@@H](C(=O)O)CN1 C11H19N7O5
C -0.3624 -2.6964 -4.6271
C 0.6275 -1.8354 -3.8653
O 0.0130 -0.7922 -3.1208
C -0.2965 -1.0375 -1.7593
N -1.1696 -2.2118 -1.6670
O -2.4488 -1.9209 -2.2246
C -0.9379 0.2665 -1.2955
C -1.0045 0.4636 0.2160
C 0.2722 1.0792 0.7998
N 0.0434 1.5953 2.1365
C -0.0981 2.9173 2.3727
O 0.0098 3.8025 1.5463
C -0.4011 3.2112 3.8058
N -0.5507 2.2530 4.7522
N -0.8063 2.8750 5.8712
N -0.8008 4.1588 5.5619
N -0.5561 4.4333 4.2959
C 1.5255 0.1984 0.7687
C 1.5682 -0.9715 1.7326
O 2.4964 -1.7310 1.8124
O 0.4742 -1.0993 2.5164
C 1.7960 -0.3847 -0.6218
N 0.8105 -1.4111 -0.9289
H 0.1665 -3.3130 -5.3542
H -1.0684 -2.0664 -5.1666
H -0.8998 -3.3642 -3.9563
H 1.2538 -2.4591 -3.2235
H 1.2889 -1.3283 -4.5668
H -1.3593 -2.3671 -0.6836
H -2.4338 -2.3875 -3.0636
H -0.3927 1.0917 -1.7552
H -1.9367 0.2800 -1.7250
H -1.2499 -0.4666 0.7309
H -1.8076 1.1683 0.4343
H 0.5038 1.9602 0.1983
H -0.1263 0.9532 2.8941
H -0.9726 4.8733 6.2494
H 2.3733 0.8299 1.0490
H 0.6397 -1.8650 3.0824
H 2.7825 -0.8416 -0.6105
H 1.8056 0.4122 -1.3688
H 1.2293 -2.2721 -1.2423

Harmonic vibrations (cm^-1): 10, 25, 34, 54, 59, 60, 71, 94, 102, 131, 151, 184, 196, 204, 218, 239, 266, 290, 301, 305, 323, 337, 351, 376, 384, 422, 440, 460, 494, 529, 546, 563, 593, 612, 619, 625, 632, 672, 695, 698, 728, 741, 760, 801, 815, 821, 864, 883, 891, 919, 935, 945, 989, 1017, 1031, 1048, 1062, 1069, 1089, 1105, 1116, 1128, 1133, 1136, 1146, 1186, 1197, 1200, 1205, 1223, 1240, 1261, 1274, 1278, 1299, 1326, 1337, 1343, 1343, 1355, 1360, 1371, 1389, 1397, 1400, 1408, 1416, 1420, 1470, 1474, 1488, 1492, 1494, 1503, 1509, 1512, 1523, 1534, 1585, 1761, 1814, 3038, 3040, 3042, 3048, 3051, 3067, 3069, 3087, 3099, 3116, 3122, 3128, 3132, 3519, 3590, 3610, 3654, 3757, 3825
Zero-point energy: 214.3 kcal/mol
Entropy at 298.15 K (vibrations below 60 cm^-1 counted as 60): 650.6 J/(mol K)
Rotational constants (GHz): 0.577, 0.117, 0.110

**CCO[C@@]1(NO)OC[C@H](NN)CO1, C6H15N3O4**

28
CCO[C@@]1(NO)OC[C@H](NN)CO1 C6H15N3O4
C 0.4765 -0.4318 4.0036
C 0.6003 -0.4324 2.5010
O -0.7100 -0.1882 1.9721
C -0.7811 0.0449 0.6178
N -2.1701 0.1399 0.2344
O -2.8626 -1.0390 0.6034
O -0.1927 1.2845 0.3534
C -0.0697 1.5826 -1.0377
C 0.6536 0.4603 -1.7600
N 0.6430 0.7303 -3.1864
N 1.5044 -0.1130 -3.9474
C -0.0882 -0.8276 -1.4492
O -0.1485 -1.0000 -0.0361
H 0.1117 0.5302 4.3571
H -0.2138 -1.2067 4.3316
H 1.4484 -0.6235 4.4556
H 0.9628 -1.3895 2.1295
H 1.2706 0.3552 2.1577
H -2.5652 0.9036 0.7754
H -2.5596 -1.2395 1.5001
H -1.0541 1.7260 -1.4865
H 0.4886 2.5157 -1.0858
H 1.6752 0.3798 -1.3575
H 0.9533 1.6773 -3.3567
H 0.9850 -0.9416 -4.1989
H 2.3027 -0.4071 -3.3904
H -1.0930 -0.7870 -1.8730
H 0.4324 -1.7034 -1.8273

Harmonic vibrations (cm^-1): 43, 56, 97, 101, 116, 163, 186, 225, 254, 266, 290, 320, 343, 366, 405, 442, 461, 483, 518, 552, 563, 664, 714, 788, 824, 845, 916, 922, 936, 942, 958, 1039, 1066, 1092, 1097, 1119, 1130, 1148, 1170, 1184, 1192, 1204, 1240, 1263, 1273, 1293, 1307, 1320, 1340, 1371, 1402, 1407, 1425, 1435, 1440, 1481, 1495, 1506, 1510, 1519, 1524, 1537, 1682, 2950, 3051, 3054, 3060, 3062, 3106, 3115, 3131, 3131, 3140, 3433, 3481, 3522, 3573, 3705
Zero-point energy: 150.8 kcal/mol
Entropy at 298.15 K (vibrations below 60 cm^-1 counted as 60): 481.3 J/(mol K)
Rotational constants (GHz): 1.380, 0.471, 0.422

**CCO[C@]1(NOC(=O)S(N)(=O)=O)CC[C@H](CO)N1, C8H17N3O6S**

35
CCO[C@]1(NOC(=O)S(N)(=O)=O)CC[C@H](CO)N1 C8H17N3O6S
C 2.9530 -0.4589 3.2576
C 1.9679 -0.6629 2.1335
O 1.4819 0.6301 1.7625
C 0.6496 0.6652 0.6320
N 1.6115 0.5218 -0.4892
O 0.9077 0.8194 -1.7259
C 0.5760 -0.2673 -2.4122
O 0.7506 -1.4188 -2.1468
S -0.3285 0.2792 -3.9101
N -0.7255 -1.1021 -4.6468
O -1.5300 0.8751 -3.4369
O 0.6045 0.9606 -4.7364
C -0.1480 1.9715 0.6626
C -1.5506 1.5275 1.0671
C -1.6703 0.1701 0.3854
C -2.7105 -0.7388 1.0000
O -2.6860 -2.0357 0.4219
N -0.3272 -0.3855 0.5746
H 2.4743 0.0479 4.0932
H 3.3279 -1.4208 3.6043
H 3.7969 0.1434 2.9270
H 1.1264 -1.2784 2.4511
H 2.4417 -1.1425 1.2751
H 2.2482 1.3122 -0.4374
H 0.0672 -1.6152 -5.0037
H -1.3746 -1.6701 -4.1218
H -0.1724 2.4023 -0.3378
H 0.3148 2.6772 1.3469
H -1.6105 1.3968 2.1488
H -2.3256 2.2229 0.7540
H -1.9049 0.3049 -0.6784
H -3.7075 -0.3398 0.8177
H -2.5469 -0.7939 2.0799
H -1.9090 -2.4825 0.7637
H -0.0721 -1.1148 -0.0756

Harmonic vibrations (cm^-1): 18, 27, 33, 47, 56, 80, 92, 106, 130, 155, 189, 208, 222, 243, 272, 280, 292, 323, 335, 352, 368, 390, 418, 437, 455, 469, 513, 529, 575, 589, 615, 640, 666, 717, 730, 817, 825, 835, 884, 893, 908, 917, 938, 947, 998, 1012, 1042, 1056, 1086, 1092, 1105, 1109, 1146, 1147, 1176, 1190, 1198, 1212, 1241, 1244, 1254, 1284, 1301, 1317, 1344, 1369, 1385, 1400, 1406, 1429, 1434, 1438, 1460, 1470, 1487, 1494, 1498, 1505, 1510, 1542, 1598, 1815, 2992, 3025, 3042, 3049, 3055, 3075, 3088, 3104, 3125, 3130, 3135, 3141, 3494, 3540, 3567, 3655, 3839
Zero-point energy: 177.8 kcal/mol
Entropy at 298.15 K (vibrations below 60 cm^-1 counted as 60): 599.9 J/(mol K)
Rotational constants (GHz): 0.548, 0.251, 0.214